Bond dissociation enthalpies (computed, gas phase, 298.15 K, ±2 kJ/mol):

COCCOC(=S)C[SiH3]:

| bond | radicals formed | bond dissociation enthalpy (kJ/mol) |
| --- | --- | --- |
| C-O | [CH3] + [O]CCOC(=S)C[SiH3] | 352 |
| C-O | C[O] + [CH2]COC(=S)C[SiH3] | 358 |
| C-C | [CH2]OC + [CH2]OC(=S)C[SiH3] | 360 |
| C-O | [CH2]COC + [O]C(=S)C[SiH3] | 271 |
| C-O | COCC[O] + [SiH3]C[C]=S | 394 |
| C-C | COCCO[C]=S + [CH2][SiH3] | 372 |
| C-Si | [CH2]C(=S)OCCOC + [SiH3] | 325 |
| C-H | [CH2]OCCOC(=S)C[SiH3] + [H] | 403 |
| C-H | CO[CH]COC(=S)C[SiH3] + [H] | 394 |
| C-H | COC[CH]OC(=S)C[SiH3] + [H] | 413 |
| C-H | COCCOC(=S)[CH][SiH3] + [H] | 377 |
| Si-H | COCCOC(=S)C[SiH2] + [H] | 386 |

COCCOC(C)=S:

| bond | radicals formed | bond dissociation enthalpy (kJ/mol) |
| --- | --- | --- |
| C-O | [CH3] + CC(=S)OCC[O] | 353 |
| C-O | C[O] + [CH2]COC(C)=S | 358 |
| C-C | [CH2]OC + [CH2]OC(C)=S | 359 |
| C-O | [CH2]COC + CC([O])=S | 270 |
| C-O | COCC[O] + C[C]=S | 398 |
| C-C | COCCO[C]=S + [CH3] | 378 |
| C-H | [CH2]OCCOC(C)=S + [H] | 404 |
| C-H | CO[CH]COC(C)=S + [H] | 393 |
| C-H | COC[CH]OC(C)=S + [H] | 413 |
| C-H | [CH2]C(=S)OCCOC + [H] | 384 |

COCOC(C)=S:

| bond | radicals formed | bond dissociation enthalpy (kJ/mol) |
| --- | --- | --- |
| C-O | [CH3] + CC(=S)OC[O] | 330 |
| C-O | C[O] + [CH2]OC(C)=S | 371 |
| C-O | [CH2]OC + CC([O])=S | 270 |
| C-O | COC[O] + C[C]=S | 385 |
| C-C | COCO[C]=S + [CH3] | 375 |
| C-H | [CH2]OCOC(C)=S + [H] | 410 |
| C-H | CO[CH]OC(C)=S + [H] | 410 |
| C-H | [CH2]C(=S)OCOC + [H] | 382 |

COc1ccc(CC(=S)OCC(N)=O)cc1:

| bond | radicals formed | bond dissociation enthalpy (kJ/mol) |
| --- | --- | --- |
| C-O | [CH3] + NC(=O)COC(=S)Cc1ccc([O])cc1 | 276 |
| C-O | C[O] + NC(=O)COC(=S)Cc1cc[c]cc1 | 428 |
| C-C | COc1cc[c]cc1 + [CH2]C(=S)OCC(N)=O | 397 |
| C-C | [CH2]c1ccc(OC)cc1 + NC(=O)CO[C]=S | 333 |
| C-O | COc1ccc(C[C]=S)cc1 + NC(=O)C[O] | 402 |
| C-O | COc1ccc(CC([O])=S)cc1 + [CH2]C(N)=O | 251 |
| C-C | [CH2]OC(=S)Cc1ccc(OC)cc1 + N[C]=O | 366 |
| C-N | COc1ccc(CC(=S)OC[C]=O)cc1 + [NH2] | 429 |
| C-H | [CH2]Oc1ccc(CC(=S)OCC(N)=O)cc1 + [H] | 410 |
| C-H | COc1[c]cc(CC(=S)OCC(N)=O)cc1 + [H] | 472 |
| C-H | COc1c[c]c(CC(=S)OCC(N)=O)cc1 + [H] | 473 |
| C-H | COc1ccc([CH]C(=S)OCC(N)=O)cc1 + [H] | 343 |
| C-H | COc1ccc(CC(=S)O[CH]C(N)=O)cc1 + [H] | 395 |
| N-H | COc1ccc(CC(=S)OCC([NH])=O)cc1 + [H] | 487 |

COc1ccc(CC(=S)OCCC#N)cc1:

| bond | radicals formed | bond dissociation enthalpy (kJ/mol) |
| --- | --- | --- |
| C-O | [CH3] + N#CCCOC(=S)Cc1ccc([O])cc1 | 273 |
| C-O | C[O] + N#CCCOC(=S)Cc1cc[c]cc1 | 428 |
| C-C | COc1cc[c]cc1 + [CH2]C(=S)OCCC#N | 395 |
| C-C | [CH2]c1ccc(OC)cc1 + N#CCCO[C]=S | 333 |
| C-O | COc1ccc(C[C]=S)cc1 + N#CCC[O] | 407 |
| C-O | COc1ccc(CC([O])=S)cc1 + [CH2]CC#N | 268 |
| C-C | [CH2]OC(=S)Cc1ccc(OC)cc1 + [CH2]C#N | 348 |
| C-C | [CH2]COC(=S)Cc1ccc(OC)cc1 + [C]#N | 508 |
| C-H | [CH2]Oc1ccc(CC(=S)OCCC#N)cc1 + [H] | 409 |
| C-H | COc1[c]cc(CC(=S)OCCC#N)cc1 + [H] | 473 |
| C-H | COc1c[c]c(CC(=S)OCCC#N)cc1 + [H] | 473 |
| C-H | COc1ccc([CH]C(=S)OCCC#N)cc1 + [H] | 336 |
| C-H | COc1ccc(CC(=S)O[CH]CC#N)cc1 + [H] | 417 |
| C-H | COc1ccc(CC(=S)OC[CH]C#N)cc1 + [H] | 396 |

COc1ccc(COC(C)=S)cc1:

| bond | radicals formed | bond dissociation enthalpy (kJ/mol) |
| --- | --- | --- |
| C-O | [CH3] + CC(=S)OCc1ccc([O])cc1 | 273 |
| C-O | C[O] + CC(=S)OCc1cc[c]cc1 | 428 |
| C-C | COc1cc[c]cc1 + [CH2]OC(C)=S | 431 |
| C-O | [CH2]c1ccc(OC)cc1 + CC([O])=S | 216 |
| C-O | COc1ccc(C[O])cc1 + C[C]=S | 400 |
| C-C | COc1ccc(CO[C]=S)cc1 + [CH3] | 374 |
| C-H | [CH2]Oc1ccc(COC(C)=S)cc1 + [H] | 409 |
| C-H | COc1[c]cc(COC(C)=S)cc1 + [H] | 472 |
| C-H | COc1c[c]c(COC(C)=S)cc1 + [H] | 472 |
| C-H | COc1ccc([CH]OC(C)=S)cc1 + [H] | 362 |
| C-H | [CH2]C(=S)OCc1ccc(OC)cc1 + [H] | 384 |

CP(C)CC(=S)OCC(=O)O:

| bond | radicals formed | bond dissociation enthalpy (kJ/mol) |
| --- | --- | --- |
| C-P | [CH3] + C[P]CC(=S)OCC(=O)O | 315 |
| C-P | C[P]C + [CH2]C(=S)OCC(=O)O | 274 |
| C-C | [CH2]P(C)C + O=C(O)CO[C]=S | 374 |
| C-O | CP(C)C[C]=S + [O]CC(=O)O | 402 |
| C-O | CP(C)CC([O])=S + [CH2]C(=O)O | 245 |
| C-C | [CH2]OC(=S)CP(C)C + O=[C]O | 377 |
| C-O | CP(C)CC(=S)OC[C]=O + [OH] | 458 |
| C-H | [CH2]P(C)CC(=S)OCC(=O)O + [H] | 411 |
| C-H | CP(C)[CH]C(=S)OCC(=O)O + [H] | 364 |
| C-H | CP(C)CC(=S)O[CH]C(=O)O + [H] | 390 |
| O-H | CP(C)CC(=S)OCC([O])=O + [H] | 466 |

CP(C)CC(=S)OCc1ccccc1:

| bond | radicals formed | bond dissociation enthalpy (kJ/mol) |
| --- | --- | --- |
| C-P | [CH3] + C[P]CC(=S)OCc1ccccc1 | 313 |
| C-P | C[P]C + [CH2]C(=S)OCc1ccccc1 | 273 |
| C-C | [CH2]P(C)C + S=[C]OCc1ccccc1 | 363 |
| C-O | CP(C)C[C]=S + [O]Cc1ccccc1 | 398 |
| C-O | CP(C)CC([O])=S + [CH2]c1ccccc1 | 219 |
| C-C | [CH2]OC(=S)CP(C)C + [c]1ccccc1 | 427 |
| C-H | [CH2]P(C)CC(=S)OCc1ccccc1 + [H] | 408 |
| C-H | CP(C)[CH]C(=S)OCc1ccccc1 + [H] | 363 |
| C-H | CP(C)CC(=S)O[CH]c1ccccc1 + [H] | 361 |
| C-H | CP(C)CC(=S)OCc1[c]cccc1 + [H] | 472 |
| C-H | CP(C)CC(=S)OCc1c[c]ccc1 + [H] | 472 |
| C-H | CP(C)CC(=S)OCc1cc[c]cc1 + [H] | 472 |